Deprotonation enthalpies, calculated (gas phase, 298.15 K, from a machine-learned potential, ±0.6 kcal/mol)

CCc1cccc(C(C)=O)n1

| ion formed | atom | deprotonation enthalpy (kcal/mol) |
| --- | --- | --- |
| [CH2-]C(=O)c1cccc(CC)n1 | C | 363.1 |

CN(C)c1ccc2nc(S)[nH]c2c1

| ion formed | atom | deprotonation enthalpy (kcal/mol) |
| --- | --- | --- |
| CN(C)c1ccc2nc([S-])[nH]c2c1 | S | 328.1 |
| CN(C)c1ccc2nc(S)[n-]c2c1 | N | 335.4 |

COC(=O)C1CCCC(C(F)(F)F)C1

| ion formed | atom | deprotonation enthalpy (kcal/mol) |
| --- | --- | --- |
| COC(=O)[C-]1CCCC(C(F)(F)F)C1 | C | 364.3 |